Calculated positions (Å), a relaxed molecule. Atoms in no particular order

atom	x (Å)	y (Å)	z (Å)
H1	1.544	0.579	-1.794
F2	-2.144	-0.780	-1.897
C3	0.488	0.441	0.110
C4	0.954	-0.105	-1.197
C5	-0.593	2.217	1.348
C6	0.221	0.251	2.505
C7	-1.141	-1.596	-1.476
H8	-1.179	-1.669	-0.392
H9	0.217	-1.029	-3.069
F10	-1.389	-2.826	-2.001
H11	-0.287	2.241	-0.769
H12	-1.087	3.175	1.396
C13	0.668	-0.268	1.294
C14	-0.404	1.483	2.506
H15	1.157	-1.231	1.258
H16	0.351	-0.285	3.433
N17	1.334	-1.519	-1.234
F18	-0.844	1.987	3.670
C19	0.160	-1.082	-1.989
H20	2.117	-1.671	-1.855
C21	-0.140	1.686	0.148

Bonds of each atom but hydrogen, with their lengths:
F2: C7 1.360
C3: C4 1.491, C13 1.392, C21 1.395
C4: H1 1.083, C3 1.491, N17 1.465, C19 1.487
C5: H12 1.079, C14 1.384, C21 1.388
C6: C13 1.391, C14 1.381, H16 1.080
C7: F2 1.360, H8 1.087, F10 1.360, C19 1.490
F10: C7 1.360
C13: C3 1.392, C6 1.391, H15 1.081
C14: C5 1.384, C6 1.381, F18 1.343
N17: C4 1.465, C19 1.463, H20 1.011
F18: C14 1.343
C19: C4 1.487, C7 1.490, H9 1.083, N17 1.463
C21: C3 1.395, C5 1.388, H11 1.082

Aromatic bonds: C3:C13, C3:C21, C5:C14, C5:C21, C6:C13, C6:C14

SMILES: Fc1ccc([C@H]2N[C@H]2C(F)F)cc1

Atoms in the order of the SMILES: F18, C14, C5, C21, C3, C4, N17, C19, C7, F10, F2, C13, C6